Computed proton affinities (isolated molecules, 298.15 K, ±0.5 kcal/mol)

O=C1CCC(O)CC1Br:

ion formed	atom	proton affinity (kcal/mol)
OC1CCC(=[OH+])C(Br)C1	O	199.7
O=C1CCC([OH2+])CC1Br	O	189.8

OCCn1cc(O)nn1:

ion formed	atom	proton affinity (kcal/mol)
OCCn1cc(O)[nH+]n1	N	221.2
OCCn1cc(O)n[nH+]1	N	215.9
OCCn1cc([OH2+])nn1	O	174.0

CC(=O)NC1CC(C)CCC1=O:

ion formed	atom	proton affinity (kcal/mol)
CC(=[OH+])NC1CC(C)CCC1=O	O	217.7